Calculated bond dissociation enthalpy by substituent (isolated molecules, 298.15 K, ±0.02 eV)

substituent: molecule | product | bond dissociation enthalpy (eV)
- acetoxy: CC(=O)OCOCN | CC(=O)OC[O] + [CH2]N | 3.573
- fluoro: NCOCF | [CH2]N + [O]CF | 3.582
- acetyl: CC(=O)COCN | CC(=O)C[O] + [CH2]N | 3.604
- cyclopropyl: NCOCC1CC1 | [CH2]N + [O]CC1CC1 | 3.605
- tert-butyl: CC(C)(C)COCN | CC(C)(C)C[O] + [CH2]N | 3.609
- isopropyl: CC(C)COCN | CC(C)C[O] + [CH2]N | 3.626
- ethyl: CCCOCN | CCC[O] + [CH2]N | 3.630
- H: COCN | C[O] + [CH2]N | 3.633
- methyl: CCOCN | CC[O] + [CH2]N | 3.635
- phenyl: NCOCc1ccccc1 | [CH2]N + [O]Cc1ccccc1 | 3.636
- 4-fluorophenyl: NCOCc1ccc(F)cc1 | [CH2]N + [O]Cc1ccc(F)cc1 | 3.644
- hydroxymethyl: NCOCCO | [CH2]N + [O]CCO | 3.644
- vinyl: C=CCOCN | C=CC[O] + [CH2]N | 3.647
- formyl: NCOCC=O | [CH2]N + [O]CC=O | 3.649
- chloro: NCOCCl | [CH2]N + [O]CCl | 3.653
- trifluoromethyl: NCOCC(F)(F)F | [CH2]N + [O]CC(F)(F)F | 3.681
- ethynyl: C#CCOCN | C#CC[O] + [CH2]N | 3.687
- carboxy: NCOCC(=O)O | [CH2]N + [O]CC(=O)O | 3.696
- methoxycarbonyl: COC(=O)COCN | COC(=O)C[O] + [CH2]N | 3.719
- cyano: N#CCOCN | N#CC[O] + [CH2]N | 3.755

- carbamoyl: CS(=O)(=O)CNS(=O)(=O)c1cccc(C(N)=O)c1 | CS(=O)(=O)CNS(=O)(=O)c1[c]c(C(N)=O)ccc1 + [H] | 4.896
- dimethylamino: CN(C)c1cccc(S(=O)(=O)NCS(C)(=O)=O)c1 | CN(C)c1[c]c(S(=O)(=O)NCS(C)(=O)=O)ccc1 + [H] | 4.909
- acetyl: CC(=O)c1cccc(S(=O)(=O)NCS(C)(=O)=O)c1 | CC(=O)c1[c]c(S(=O)(=O)NCS(C)(=O)=O)ccc1 + [H] | 4.918
- vinyl: C=Cc1cccc(S(=O)(=O)NCS(C)(=O)=O)c1 | C=Cc1[c]c(S(=O)(=O)NCS(C)(=O)=O)ccc1 + [H] | 4.926
- methylthio: CSc1cccc(S(=O)(=O)NCS(C)(=O)=O)c1 | CSc1[c]c(S(=O)(=O)NCS(C)(=O)=O)ccc1 + [H] | 4.927
- cyclopropyl: CS(=O)(=O)CNS(=O)(=O)c1cccc(C2CC2)c1 | CS(=O)(=O)CNS(=O)(=O)c1[c]c(C2CC2)ccc1 + [H] | 4.931
- aminomethyl: CS(=O)(=O)CNS(=O)(=O)c1cccc(CN)c1 | CS(=O)(=O)CNS(=O)(=O)c1[c]c(CN)ccc1 + [H] | 4.949
- H: CS(=O)(=O)CNS(=O)(=O)c1ccccc1 | CS(=O)(=O)CNS(=O)(=O)c1[c]cccc1 + [H] | 4.950
- isopropyl: CC(C)c1cccc(S(=O)(=O)NCS(C)(=O)=O)c1 | CC(C)c1[c]c(S(=O)(=O)NCS(C)(=O)=O)ccc1 + [H] | 4.951
- mercapto: CS(=O)(=O)CNS(=O)(=O)c1cccc(S)c1 | CS(=O)(=O)CNS(=O)(=O)c1[c]c(S)ccc1 + [H] | 4.958
- methyl: Cc1cccc(S(=O)(=O)NCS(C)(=O)=O)c1 | Cc1[c]c(S(=O)(=O)NCS(C)(=O)=O)ccc1 + [H] | 4.958
- methoxy: COc1cccc(S(=O)(=O)NCS(C)(=O)=O)c1 | COc1[c]c(S(=O)(=O)NCS(C)(=O)=O)ccc1 + [H] | 4.967
- hydroxymethyl: CS(=O)(=O)CNS(=O)(=O)c1cccc(CO)c1 | CS(=O)(=O)CNS(=O)(=O)c1[c]c(CO)ccc1 + [H] | 4.977
- amino: CS(=O)(=O)CNS(=O)(=O)c1cccc(N)c1 | CS(=O)(=O)CNS(=O)(=O)c1[c]c(N)ccc1 + [H] | 4.983
- hydroxy: CS(=O)(=O)CNS(=O)(=O)c1cccc(O)c1 | CS(=O)(=O)CNS(=O)(=O)c1[c]c(O)ccc1 + [H] | 4.988
- formyl: CS(=O)(=O)CNS(=O)(=O)c1cccc(C=O)c1 | CS(=O)(=O)CNS(=O)(=O)c1[c]c(C=O)ccc1 + [H] | 4.993
- carboxy: CS(=O)(=O)CNS(=O)(=O)c1cccc(C(=O)O)c1 | CS(=O)(=O)CNS(=O)(=O)c1[c]c(C(=O)O)ccc1 + [H] | 4.994
- ethynyl: C#Cc1cccc(S(=O)(=O)NCS(C)(=O)=O)c1 | C#Cc1[c]c(S(=O)(=O)NCS(C)(=O)=O)ccc1 + [H] | 5.006
- fluoro: CS(=O)(=O)CNS(=O)(=O)c1cccc(F)c1 | CS(=O)(=O)CNS(=O)(=O)c1[c]c(F)ccc1 + [H] | 5.067
- nitro: CS(=O)(=O)CNS(=O)(=O)c1cccc([N+](=O)[O-])c1 | CS(=O)(=O)CNS(=O)(=O)c1[c]c([N+](=O)[O-])ccc1 + [H] | 5.070

- dihydroxyboryl: O=C(O)C(Nc1cccs1)B(O)O | O=[C]C(Nc1cccs1)B(O)O + [OH] | 4.752
- cyano: N#CC(Nc1cccs1)C(=O)O | N#CC([C]=O)Nc1cccs1 + [OH] | 4.767
- H: O=C(O)CNc1cccs1 | O=[C]CNc1cccs1 + [OH] | 4.768
- methylthio: CSC(Nc1cccs1)C(=O)O | CSC([C]=O)Nc1cccs1 + [OH] | 4.792
- carboxy: O=C(O)C(Nc1cccs1)C(=O)O | O=[C]C(Nc1cccs1)C(=O)O + [OH] | 4.838
- carbamoyl: NC(=O)C(Nc1cccs1)C(=O)O | NC(=O)C([C]=O)Nc1cccs1 + [OH] | 4.933